## Computed vibrations of O=C(O[C@H]1SCOC[C@H]1C(F)F)[C@H]1CC[C@@H]2CCCCC[C@@H]21, C16H24F2O3S (isolated molecules, harmonic)

Frequencies (harmonic, cm-1): 17, 23, 46, 63, 75, 89, 110, 123, 128, 157, 175, 189, 214, 224, 247, 259, 299, 307, 315, 330, 343, 350, 373, 401, 407, 446, 493, 513, 562, 572, 616, 631, 670, 702, 709, 724, 737, 763, 785, 816, 851, 855, 871, 884, 893, 925, 939, 954, 964, 973, 976, 980, 996, 1004, 1029, 1040, 1062, 1064, 1088, 1096, 1102, 1113, 1134, 1136, 1152, 1160, 1167, 1183, 1190, 1198, 1218, 1234, 1244, 1248, 1266, 1274, 1286, 1304, 1312, 1315, 1323, 1338, 1342, 1346, 1351, 1356, 1359, 1363, 1370, 1381, 1392, 1397, 1400, 1405, 1409, 1411, 1425, 1441, 1483, 1486, 1489, 1491, 1493, 1505, 1508, 1510, 1513, 1784, 3018, 3022, 3025, 3027, 3028, 3030, 3034, 3039, 3039, 3049, 3058, 3062, 3066, 3073, 3075, 3077, 3082, 3097, 3101, 3102, 3119, 3125, 3136, 3141
Zero-point energy: 246.4 kcal/mol
Entropy at 298.15 K (vibrations below 60 cm^-1 counted as 60): 617.6 J/(mol K)
Rotational constants (GHz): 0.414, 0.162, 0.156